Conformers (computed, isolated molecules, atoms numbered as in the SMILES, hydrogens last, ±0.1 kcal/mol)

CNc1nccnc1CO[C@H]1CCCC[C@H]2CCNC[C@@H]21:

| conformer | shape | energy above the lowest (kcal/mol) |
| --- | --- | --- |
| 1 | C1-N2-C3-N4 10°; N7-C8-C9-O10 -125°; C8-C9-O10-C11 80°; C9-O10-C11-C12 85°; hydrogen bond N2-H···O10 2.09 Å | 0.00 |
| 2 | C1-N2-C3-N4 -10°; N7-C8-C9-O10 130°; C8-C9-O10-C11 -175°; C9-O10-C11-C12 85°; hydrogen bond N2-H···O10 2.02 Å | 1.14 |
| 3 | C1-N2-C3-N4 10°; N7-C8-C9-O10 -126°; C8-C9-O10-C11 -173°; C9-O10-C11-C12 85°; hydrogen bond N2-H···O10 2.08 Å | 2.11 |
| 4 | C1-N2-C3-N4 -9°; N7-C8-C9-O10 133°; C8-C9-O10-C11 -95°; C9-O10-C11-C12 63°; hydrogen bond N2-H···O10 2.03 Å | 2.75 |
| 5 | C1-N2-C3-N4 11°; N7-C8-C9-O10 -129°; C8-C9-O10-C11 57°; C9-O10-C11-C12 62°; hydrogen bond N2-H···O10 2.07 Å | 4.81 |

CNc1nccnc1CO[C@H]1CCCC[C@@H]2CCNC[C@H]21:

| conformer | shape | energy above the lowest (kcal/mol) |
| --- | --- | --- |
| 1 | C1-N2-C3-N4 -10°; N7-C8-C9-O10 129°; C8-C9-O10-C11 -177°; C9-O10-C11-C12 84°; C15 on C16 equatorial; C11 on C21 equatorial; hydrogen bond N2-H···O10 2.04 Å | 0.00 |
| 2 | C1-N2-C3-N4 11°; N7-C8-C9-O10 -122°; C8-C9-O10-C11 -176°; C9-O10-C11-C12 91°; C15 on C16 equatorial; C11 on C21 equatorial; hydrogen bond N2-H···O10 2.12 Å | 0.85 |
| 3 | C1-N2-C3-N4 6°; N7-C8-C9-O10 -125°; C8-C9-O10-C11 72°; C9-O10-C11-C12 74°; hydrogen bond N2-H···O10 2.13 Å; hydrogen bond N2-H···N19 2.27 Å | 2.65 |
| 4 | C1-N2-C3-N4 11°; N7-C8-C9-O10 -122°; C8-C9-O10-C11 80°; C9-O10-C11-C12 93°; hydrogen bond N2-H···O10 2.10 Å | 3.34 |
| 5 | C1-N2-C3-N4 10°; N7-C8-C9-O10 5°; C8-C9-O10-C11 77°; C9-O10-C11-C12 71°; C15 on C16 equatorial; C11 on C21 equatorial | 4.51 |

CNc1nccnc1CO[C@H]1CCCC[C@@H]2CCNC[C@@H]21:

| conformer | shape | energy above the lowest (kcal/mol) |
| --- | --- | --- |
| 1 | C1-N2-C3-N4 -10°; N7-C8-C9-O10 124°; C8-C9-O10-C11 -70°; C9-O10-C11-C12 122°; C15 on C16 equatorial; C11 on C21 axial; hydrogen bond N2-H···O10 2.09 Å | 0.00 |
| 2 | C1-N2-C3-N4 -10°; N7-C8-C9-O10 124°; C8-C9-O10-C11 -68°; C9-O10-C11-C12 124°; C15 on C16 equatorial; C11 on C21 axial; hydrogen bond N2-H···O10 2.10 Å | 0.00 |
| 3 | C1-N2-C3-N4 10°; N7-C8-C9-O10 -126°; C8-C9-O10-C11 -177°; C9-O10-C11-C12 84°; C15 on C16 axial; C11 on C21 equatorial; hydrogen bond N2-H···O10 2.07 Å | 0.68 |
| 4 | C1-N2-C3-N4 -9°; N7-C8-C9-O10 132°; C8-C9-O10-C11 -94°; C9-O10-C11-C12 69°; C15 on C16 equatorial; C11 on C21 axial; hydrogen bond N2-H···O10 2.03 Å | 1.23 |
| 5 | C1-N2-C3-N4 10°; N7-C8-C9-O10 -128°; C8-C9-O10-C11 -174°; C9-O10-C11-C12 167°; C15 on C16 axial; C11 on C21 equatorial; hydrogen bond N2-H···O10 2.05 Å | 2.87 |